Calculated enthalpies of isomers (isolated molecules, 298.15 K, ±4 kJ/mol)

C13H17N5O3S:

isomer	ΔH relative to the lowest isomer listed (kJ/mol)
C=C[C@H]1CC[C@@H](C(N)=O)[C@H](C(=O)Nc2[nH]nnc2C=O)SC1	0
CO[C@]1(N)Cc2n[nH]nc2[C@@H](Sc2c[nH]c3c2CCOC3)O1	126
C=CN(c1nnns1)[C@H](CN)c1cc(O)c(O)c(CCO)c1	147
CS(=O)(=O)[C@]1(C(=O)[C@@H]2C[C@H]2/C=N\c2cncnn2)CCNC1	244

C16H29N3O2:

isomer	ΔH relative to the lowest isomer listed (kJ/mol)
CC(=O)N[C@H]1C[C@H](NC(=O)N2CCCCC2)CCC[C@@H]1C	0
O=C(N[C@H]1CC[C@H]2CCNC[C@H]2C1)[C@@H]1CC[C@@H](NCO)C1	104
CN[C@H]1CC[C@H](C)[C@@H](O)N1C(=O)[C@@H]1CNC[C@H]2CCC[C@H]21	106
O=C(N[C@H]1CCCO1)N[C@H]1CCC[C@@H]2CCNCCC[C@@H]21	113
CN(C)[C@H]1CC[C@]2(C(=O)NC3CCCCC3)NCOC[C@H]12	153
O=C(N[C@H]1CCCCCN1)[C@H]1CO[C@H]2CCCCN[C@H]2C1	166
CN(C)[C@]12CCCC[C@@]1(NC(=O)C1CCCC1)NCOC2	178
C=C[C@H]1CNCO[C@H]1[C@@H](CCC1CCNCC1)NC(C)=O	199
O=C(N[C@H]1CCC[C@H](NCC2CCC2)C1)[C@H]1CCNCO1	207
CC(=O)[C@H]1N[C@H](NC[C@@H]2CCC[C@H]3CNCC[C@H]32)CCO1	214
C1CCC(O[C@H]2N[C@H]3NCC[C@H]3[C@@H]2NC[C@@H]2CCCO2)C1	252
C1C[C@H]2CC[C@H](CO[C@@H]3CO[C@H]4CCN[C@H]4C3)CN[C@H]2N1	272

C11H9NO4:

isomer	ΔH relative to the lowest isomer listed (kJ/mol)
CC(=O)Nc1cc2ccc(C(=O)O)cc2o1	0
CC(=O)Oc1cc2ccc(C(N)=O)cc2o1	43
COC(=O)c1cc2ccc(C(N)=O)cc2o1	50
CC(=O)OCOC(=O)c1cccc(C#N)c1	62
C=C(C)C(=O)C(=O)c1ccc([N+](=O)[O-])cc1	434
CC(=O)OCC#Cc1ccc([N+](=O)[O-])cc1	488